## Proton affinities of CCC=CN, calculated (gas phase, 298.15 K, ±0.4 kcal/mol)

| ion formed | atom | proton affinity (kcal/mol) |
| --- | --- | --- |
| CCC=C[NH3+] | N | 212.1 |